Conformers, calculated (gas phase, atoms numbered as in the SMILES, hydrogens last, from a machine-learned potential, ±0.1 kcal/mol)

CC[C@@H]1CCC[C@@H](C(=O)OC)O1:

conformer: shape | relative energy (kcal/mol)
1: C1-C2-C3-C4 61°; C6-C7-C8-O9 123°; C7-C8-O10-C11 -178°; C2 on C3 equatorial; C8 on C7 axial | 0.00
2: C1-C2-C3-C4 178°; C6-C7-C8-O9 111°; C7-C8-O10-C11 178°; C2 on C3 axial; C8 on C7 equatorial | 2.05
3: C1-C2-C3-C4 -175°; C6-C7-C8-O9 111°; C7-C8-O10-C11 178° | 2.59
4: C1-C2-C3-C4 -67°; C6-C7-C8-O9 -90°; C7-C8-O10-C11 -178°; C2 on C3 axial; C8 on C7 equatorial | 2.67
5: C1-C2-C3-C4 -69°; C6-C7-C8-O9 106°; C7-C8-O10-C11 177°; C2 on C3 axial; C8 on C7 equatorial | 2.72

CC[C@@H]1CCC[C@H](C(=O)OC)O1:

1: C1-C2-C3-C4 -177°; C6-C7-C8-O9 81°; C7-C8-O10-C11 177°; C2 on C3 equatorial; C8 on C7 equatorial | 0.00
2: C1-C2-C3-C4 -178°; C6-C7-C8-O9 -112°; C7-C8-O10-C11 -179°; C2 on C3 equatorial; C8 on C7 equatorial | 0.01
3: C1-C2-C3-C4 -65°; C6-C7-C8-O9 80°; C7-C8-O10-C11 177°; C2 on C3 equatorial; C8 on C7 equatorial | 0.60
4: C1-C2-C3-C4 -66°; C6-C7-C8-O9 -105°; C7-C8-O10-C11 -177°; C2 on C3 equatorial; C8 on C7 equatorial | 0.68
5: C1-C2-C3-C4 62°; C6-C7-C8-O9 80°; C7-C8-O10-C11 178°; C2 on C3 equatorial; C8 on C7 equatorial | 0.78

NC1CCOCC1:

1: H8-N1-C2-C3 178°; N1 on C2 equatorial | 0.00
2: H8-N1-C2-C3 -60°; N1 on C2 equatorial | 0.01
3: H8-N1-C2-C3 -178°; N1 on C2 axial | 0.65
4: H8-N1-C2-C3 -60°; N1 on C2 axial | 1.66
5: H8-N1-C2-C3 57° | 5.96

C=C[C@@H](O)O/C=C/[C@@H]1CO1:

1: C1-C2-C3-O4 17°; C2-C3-O4-H15 54°; C2-C3-O5-C6 165°; C3-O5-C6-C7 9°; C6-C7-C8-C9 73° | 0.00
2: C1-C2-C3-O4 -126°; C2-C3-O4-H15 52°; C2-C3-O5-C6 166°; C3-O5-C6-C7 9°; C6-C7-C8-C9 72° | 0.10
3: C1-C2-C3-O4 16°; C2-C3-O4-H15 55°; C2-C3-O5-C6 169°; C3-O5-C6-C7 173°; C6-C7-C8-C9 71° | 0.27
4: C1-C2-C3-O4 -126°; C2-C3-O4-H15 53°; C2-C3-O5-C6 169°; C3-O5-C6-C7 177°; C6-C7-C8-C9 72° | 0.45

C=C[C@@H](O)O/C=C\[C@@H]1CO1:

1: C1-C2-C3-O4 15°; C2-C3-O4-H15 54°; C2-C3-O5-C6 169°; C3-O5-C6-C7 180°; C6-C7-C8-C9 -151° | 0.00
2: C1-C2-C3-O4 17°; C2-C3-O4-H15 53°; C2-C3-O5-C6 171°; C3-O5-C6-C7 -168°; C6-C7-C8-C9 -150° | 0.02
3: C1-C2-C3-O4 -123°; C2-C3-O4-H15 52°; C2-C3-O5-C6 172°; C3-O5-C6-C7 -167°; C6-C7-C8-C9 -149° | 0.20
4: C1-C2-C3-O4 110°; C2-C3-O4-H15 53°; C2-C3-O5-C6 173°; C3-O5-C6-C7 -165°; C6-C7-C8-C9 -149° | 0.92

C=C[C@@H](O)O/C=C\[C@H]1CO1:

1: C1-C2-C3-O4 -123°; C2-C3-O4-H15 52°; C2-C3-O5-C6 173°; C3-O5-C6-C7 -174°; C6-C7-C8-C9 153° | 0.00
2: C1-C2-C3-O4 10°; C2-C3-O4-H15 -174°; C2-C3-O5-C6 -59°; C3-O5-C6-C7 171°; C6-C7-C8-C9 152° | 0.44
3: C1-C2-C3-O4 111°; C2-C3-O4-H15 54°; C2-C3-O5-C6 173°; C3-O5-C6-C7 178°; C6-C7-C8-C9 152° | 0.63
4: C1-C2-C3-O4 -143°; C2-C3-O4-H15 -172°; C2-C3-O5-C6 -64°; C3-O5-C6-C7 173°; C6-C7-C8-C9 151° | 0.88
5: C1-C2-C3-O4 112°; C2-C3-O4-H15 55°; C2-C3-O5-C6 170°; C3-O5-C6-C7 -173°; C6-C7-C8-C9 83° | 2.74